Conformers, calculated (isolated molecules, atoms numbered as in the SMILES, hydrogens last, ±0.1 kcal/mol)

CP(C)c1cc(F)c(OC=O)s1

conformer	shape	ΔE (kcal/mol)
1	C1-P2-C4-C5 134°; C6-C8-O9-C10 75°; C8-O9-C10-O11 1°	0.00
2	C1-P2-C4-C5 45°; C6-C8-O9-C10 71°; C8-O9-C10-O11 1°	1.15
3	C1-P2-C4-C5 -43°; C6-C8-O9-C10 -76°; C8-O9-C10-O11 -1°	1.16
4	C1-P2-C4-C5 134°; C6-C8-O9-C10 64°; C8-O9-C10-O11 -177°	1.79

CP(C)c1cc(F)c2c(c1)C[C@@H](Cl)CCC2

conformer	shape	ΔE (kcal/mol)
1	C1-P2-C4-C5 -50°	0.00
2	C1-P2-C4-C5 -110°	0.04
3	C1-P2-C4-C5 130°	0.04
4	C1-P2-C4-C5 -108°	0.69
5	C1-P2-C4-C5 50°	2.29

CP(C)c1cc(F)ccc1S(C)(=O)=O

conformer	shape	ΔE (kcal/mol)
1	C1-P2-C4-C5 10°; C9-C10-S11-C12 -107°	0.00
2	C1-P2-C4-C5 111°; C9-C10-S11-C12 97°	6.01
3	C1-P2-C4-C5 12°; C9-C10-S11-C12 17°	6.07